Conformers, computed (isolated molecules, atoms numbered as in the SMILES, hydrogens last, from a machine-learned potential, ±0.1 kcal/mol):

C/C=C\C(=O)OCc1ccco1

conformer: shape | energy above the lowest (kcal/mol)
- 1: C2-C3-C4-O5 -1°; C3-C4-O6-C7 178°; C4-O6-C7-C8 -81°; O6-C7-C8-C9 94° | 0.00
- 2: C2-C3-C4-O5 5°; C3-C4-O6-C7 -177°; C4-O6-C7-C8 82°; O6-C7-C8-C9 -94° | 0.02
- 3: C2-C3-C4-O5 3°; C3-C4-O6-C7 -179°; C4-O6-C7-C8 -178°; O6-C7-C8-C9 107° | 0.59
- 4: C2-C3-C4-O5 158°; C3-C4-O6-C7 176°; C4-O6-C7-C8 -82°; O6-C7-C8-C9 97° | 1.41

Cc1ccc(C(=O)Cc2ccncc2)cc1

- 1: C4-C5-C6-O7 -4°; C5-C6-C8-C9 80°; C6-C8-C9-C10 51° | 0.00
- 2: C4-C5-C6-O7 0°; C5-C6-C8-C9 74°; C6-C8-C9-C10 -134° | 0.00
- 3: C4-C5-C6-O7 -177°; C5-C6-C8-C9 -78°; C6-C8-C9-C10 129° | 0.03
- 4: C4-C5-C6-O7 1°; C5-C6-C8-C9 -72°; C6-C8-C9-C10 -43° | 0.05

Nc1nccc(OC(=O)c2ccnnc2)n1

- 1: H17-N1-C2-N3 -165°; C5-C6-O7-C8 110°; C6-O7-C8-O9 -9°; O7-C8-C10-C11 -7° | 0.00
- 2: H17-N1-C2-N3 165°; C5-C6-O7-C8 -98°; C6-O7-C8-O9 5°; O7-C8-C10-C11 7° | 0.07
- 3: H17-N1-C2-N3 -167°; C5-C6-O7-C8 -51°; C6-O7-C8-O9 -2°; O7-C8-C10-C11 179° | 0.07
- 4: H17-N1-C2-N3 -14°; C5-C6-O7-C8 -48°; C6-O7-C8-O9 -2°; O7-C8-C10-C11 0° | 0.11
- 5: H17-N1-C2-N3 168°; C5-C6-O7-C8 166°; C6-O7-C8-O9 123°; O7-C8-C10-C11 -16° | 2.68

C=CC[P@@](C)c1c(CCO)c(Cl)cc2nccnc12

- 1: C1-C2-C3-P4 122°; C2-C3-P4-C5 -161°; C3-P4-C6-C7 130°; C6-C7-C8-C9 -96°; C7-C8-C9-O10 64° | 0.00
- 2: C1-C2-C3-P4 -101°; C2-C3-P4-C5 -157°; C3-P4-C6-C7 130°; C6-C7-C8-C9 94°; C7-C8-C9-O10 -63° | 0.11
- 3: C1-C2-C3-P4 -111°; C2-C3-P4-C5 80°; C3-P4-C6-C7 128°; C6-C7-C8-C9 -88°; C7-C8-C9-O10 179° | 1.23
- 4: C1-C2-C3-P4 110°; C2-C3-P4-C5 -170°; C3-P4-C6-C7 127°; C6-C7-C8-C9 91°; C7-C8-C9-O10 175° | 1.24
- 5: C1-C2-C3-P4 -111°; C2-C3-P4-C5 82°; C3-P4-C6-C7 132°; C6-C7-C8-C9 83°; C7-C8-C9-O10 52° | 1.53

CCO[C@@H](Cl)O[C@@H]1NC[C@@H](C[C@@H](C)c2c[nH]nn2)S1

- 1: C1-C2-O3-C4 174°; C2-O3-C4-Cl5 75°; O3-C4-O6-C7 64°; C4-O6-C7-N8 177°; C9-C10-C11-C12 -68° | 0.00
- 2: C1-C2-O3-C4 171°; C2-O3-C4-Cl5 68°; O3-C4-O6-C7 -50°; C4-O6-C7-N8 -146°; C9-C10-C11-C12 -161° | 0.11
- 3: C1-C2-O3-C4 82°; C2-O3-C4-Cl5 80°; O3-C4-O6-C7 62°; C4-O6-C7-N8 176°; C9-C10-C11-C12 -68° | 0.64
- 4: C1-C2-O3-C4 173°; C2-O3-C4-Cl5 72°; O3-C4-O6-C7 67°; C4-O6-C7-N8 -90°; C9-C10-C11-C12 174°; hydrogen bond N8-H···O3 2.27 Å | 1.00
- 5: C1-C2-O3-C4 171°; C2-O3-C4-Cl5 -69°; O3-C4-O6-C7 174°; C4-O6-C7-N8 -136°; C9-C10-C11-C12 -161° | 1.31

CCO[C@@H](Cl)O[C@@H]1NC[C@H](C[C@H](C)c2c[nH]nn2)S1

- 1: C1-C2-O3-C4 172°; C2-O3-C4-Cl5 -71°; O3-C4-O6-C7 170°; C4-O6-C7-N8 -64°; C9-C10-C11-C12 170° | 0.00
- 2: C1-C2-O3-C4 -167°; C2-O3-C4-Cl5 -63°; O3-C4-O6-C7 65°; C4-O6-C7-N8 -94°; C9-C10-C11-C12 60° | 1.95
- 3: C1-C2-O3-C4 72°; C2-O3-C4-Cl5 -87°; O3-C4-O6-C7 169°; C4-O6-C7-N8 -63°; C9-C10-C11-C12 162° | 1.99
- 4: C1-C2-O3-C4 174°; C2-O3-C4-Cl5 159°; O3-C4-O6-C7 -53°; C4-O6-C7-N8 -151°; C9-C10-C11-C12 61° | 2.14
- 5: C1-C2-O3-C4 69°; C2-O3-C4-Cl5 -88°; O3-C4-O6-C7 169°; C4-O6-C7-N8 -64°; C9-C10-C11-C12 162° | 2.44